Relaxed molecules: calculated positions (Å); atoms in the order of the SMILES, hydrogens last

Positions:
C1 -0.026 2.575 2.693
C2 0.273 3.611 1.921
Cl3 0.474 5.207 2.571
C4 0.490 3.576 0.436
O5 0.264 2.293 -0.105
C6 -1.048 1.993 -0.316
C7 -1.495 0.760 -0.586
C8 -0.757 -0.498 -0.671
C9 -1.481 -1.671 -0.918
C10 -0.852 -2.903 -1.009
C11 0.531 -3.014 -0.860
C12 1.217 -4.344 -0.996
C13 1.253 -1.849 -0.612
C14 0.631 -0.610 -0.518
H15 -0.138 1.597 2.248
H16 -0.161 2.693 3.757
H17 1.523 3.836 0.211
H18 -0.155 4.319 -0.044
H19 -1.727 2.837 -0.274
H20 -2.561 0.699 -0.763
H21 -2.555 -1.611 -1.036
H22 -1.442 -3.791 -1.198
H23 1.348 -4.607 -2.047
H24 0.635 -5.137 -0.530
H25 2.202 -4.325 -0.535
H26 2.327 -1.909 -0.489
H27 1.222 0.271 -0.330

Bonds of each atom but hydrogen, with their lengths:
C1: C2 1.326, H15 1.080, H16 1.079
C2: C1 1.326, Cl3 1.735, C4 1.501
Cl3: C2 1.735
C4: C2 1.501, O5 1.411, H17 1.089, H18 1.095
O5: C4 1.411, C6 1.362
C6: O5 1.362, C7 1.339, H19 1.084
C7: C6 1.339, C8 1.461, H20 1.082
C8: C7 1.461, C9 1.400, C14 1.401
C9: C8 1.400, C10 1.386, H21 1.082
C10: C9 1.386, C11 1.395, H22 1.083
C11: C10 1.395, C12 1.503, C13 1.393
C12: C11 1.503, H23 1.091, H24 1.088, H25 1.088
C13: C11 1.393, C14 1.390, H26 1.083
C14: C8 1.401, C13 1.390, H27 1.077

Double bonds: C1=C2, C6=C7
Aromatic bonds: C8:C9, C8:C14, C9:C10, C10:C11, C11:C13, C13:C14

SMILES: C=C(Cl)CO/C=C\c1ccc(C)cc1

Positions:
S1 1.374 -0.679 0.376
C2 0.145 0.512 -0.202
S3 -1.576 -0.025 -0.101
H4 0.857 -0.834 1.599
H5 0.417 0.739 -1.230
H6 0.200 1.431 0.375
H7 -1.418 -1.143 -0.817

Bonds of each atom but hydrogen, with their lengths:
S1: C2 1.806, H4 1.337
C2: S1 1.806, S3 1.806, H5 1.087, H6 1.087
S3: C2 1.806, H7 1.337

SMILES: SCS

Positions:
O1 -0.130 3.728 0.870
C2 0.569 2.797 0.159
C3 1.899 3.090 -0.136
C4 2.648 2.171 -0.852
C5 2.084 0.970 -1.278
C6 0.756 0.680 -0.987
C7 0.123 -0.610 -1.454
C8 -0.579 -1.362 -0.353
C9 0.138 -1.818 0.755
C10 -0.490 -2.516 1.777
C11 -1.856 -2.754 1.694
Cl12 -2.647 -3.625 2.967
C13 -2.595 -2.307 0.611
C14 -1.947 -1.613 -0.408
C15 0.001 1.603 -0.261
H16 -1.024 3.407 1.009
H17 2.320 4.025 0.204
H18 3.682 2.390 -1.080
H19 2.679 0.259 -1.837
H20 0.900 -1.241 -1.891
H21 -0.592 -0.397 -2.250
H22 1.200 -1.620 0.820
H23 0.067 -2.871 2.632
H24 -3.656 -2.499 0.565
H25 -2.519 -1.266 -1.259
H26 -1.030 1.378 -0.014

Bonds of each atom but hydrogen, with their lengths:
O1: C2 1.364, H16 0.960
C2: O1 1.364, C3 1.393, C15 1.387
C3: C2 1.393, C4 1.385, H17 1.080
C4: C3 1.385, C5 1.394, H18 1.081
C5: C4 1.394, C6 1.390, H19 1.083
C6: C5 1.390, C7 1.511, C15 1.396
C7: C6 1.511, C8 1.507, H20 1.092, H21 1.091
C8: C7 1.507, C9 1.396, C14 1.392
C9: C8 1.396, C10 1.388, H22 1.082
C10: C9 1.388, C11 1.389, H23 1.080
C11: C10 1.389, Cl12 1.733, C13 1.385
Cl12: C11 1.733
C13: C11 1.385, C14 1.393, H24 1.079
C14: C8 1.392, C13 1.393, H25 1.082
C15: C2 1.387, C6 1.396, H26 1.084

Aromatic bonds: C2:C3, C2:C15, C3:C4, C4:C5, C5:C6, C6:C15, C8:C9, C8:C14, C9:C10, C10:C11, C11:C13, C13:C14

SMILES: Oc1cccc(Cc2ccc(Cl)cc2)c1

Positions:
O1 1.163 -0.460 0.009
C2 0.016 0.262 -0.042
C3 -0.587 0.807 1.025
C4 -0.091 0.746 2.416
C5 1.165 1.385 2.829
O6 1.098 -0.040 2.658
C7 -0.520 0.358 -1.435
C8 -0.985 -0.981 -1.941
C9 -0.084 -1.873 -2.660
O10 -1.080 -1.114 -3.359
H11 1.425 -0.519 0.944
H12 -1.511 1.346 0.865
H13 -0.843 0.611 3.184
H14 1.302 1.700 3.854
H15 1.748 1.900 2.078
H16 0.267 0.720 -2.099
H17 -1.344 1.069 -1.462
H18 -1.816 -1.422 -1.400
H19 0.936 -1.554 -2.829
H20 -0.257 -2.941 -2.640

Bonds of each atom but hydrogen, with their lengths:
O1: C2 1.356, H11 0.973
C2: O1 1.356, C3 1.341, C7 1.496
C3: C2 1.341, C4 1.478, H12 1.082
C4: C3 1.478, C5 1.468, O6 1.446, H13 1.083
C5: C4 1.468, O6 1.437, H14 1.081, H15 1.081
O6: C4 1.446, C5 1.437
C7: C2 1.496, C8 1.505, H16 1.091, H17 1.089
C8: C7 1.505, C9 1.458, O10 1.427, H18 1.085
C9: C8 1.458, O10 1.434, H19 1.082, H20 1.082
O10: C8 1.427, C9 1.434

Double bond: C2=C3

SMILES: O/C(=C\[C@@H]1CO1)C[C@@H]1CO1

Positions:
C1 2.739 -3.802 1.275
C2 1.355 -3.308 0.980
O3 0.347 -3.851 1.371
N4 1.339 -2.167 0.136
C5 0.436 -1.300 0.401
C6 0.265 -0.107 -0.404
C7 -0.670 0.806 -0.114
C8 -0.925 2.055 -0.895
C9 -0.763 3.280 0.002
C10 -2.326 2.016 -1.504
H11 2.701 -4.608 2.000
H12 3.359 -2.985 1.639
H13 3.188 -4.154 0.348
H14 -0.239 -1.436 1.250
H15 0.927 0.010 -1.254
H16 -1.310 0.641 0.751
H17 -0.191 2.107 -1.703
H18 0.234 3.323 0.436
H19 -1.488 3.255 0.818
H20 -0.931 4.194 -0.567
H21 -2.525 2.932 -2.061
H22 -2.439 1.170 -2.179
H23 -3.081 1.929 -0.721

Bonds of each atom but hydrogen, with their lengths:
C1: C2 1.499, H11 1.085, H12 1.088, H13 1.089
C2: C1 1.499, O3 1.210, N4 1.419
O3: C2 1.210
N4: C2 1.419, C5 1.280
C5: N4 1.280, C6 1.449, H14 1.093
C6: C5 1.449, C7 1.339, H15 1.084
C7: C6 1.339, C8 1.495, H16 1.089
C8: C7 1.495, C9 1.527, C10 1.528, H17 1.093
C9: C8 1.527, H18 1.088, H19 1.092, H20 1.090
C10: C8 1.528, H21 1.090, H22 1.088, H23 1.091

Double bonds: C2=O3, N4=C5, C6=C7

SMILES: CC(=O)/N=C/C=C/C(C)C

Positions:
N1 -1.132 2.009 -3.596
C2 -1.293 2.391 -2.194
C3 -1.548 1.177 -1.364
C4 -0.782 0.856 -0.326
O5 -1.092 -0.203 0.486
C6 -0.052 -0.854 1.094
C7 1.240 -0.870 0.581
C8 2.230 -1.578 1.258
C9 1.937 -2.271 2.423
C10 0.634 -2.259 2.918
C11 -0.361 -1.551 2.260
H12 -0.307 1.435 -3.705
H13 -1.005 2.828 -4.176
H14 -0.438 2.937 -1.779
H15 -2.154 3.059 -2.138
H16 -2.385 0.544 -1.630
H17 0.079 1.440 -0.022
H18 1.468 -0.359 -0.343
H19 3.235 -1.591 0.859
H20 2.710 -2.820 2.941
H21 0.393 -2.798 3.823
H22 -1.375 -1.523 2.630

Bonds of each atom but hydrogen, with their lengths:
N1: C2 1.462, H12 1.011, H13 1.012
C2: N1 1.462, C3 1.493, H14 1.096, H15 1.091
C3: C2 1.493, C4 1.329, H16 1.083
C4: C3 1.329, O5 1.370, H17 1.084
O5: C4 1.370, C6 1.369
C6: O5 1.369, C7 1.390, C11 1.393
C7: C6 1.390, C8 1.393, H18 1.080
C8: C7 1.393, C9 1.387, H19 1.081
C9: C8 1.387, C10 1.394, H20 1.080
C10: C9 1.394, C11 1.387, H21 1.081
C11: C6 1.393, C10 1.387, H22 1.080

Double bond: C3=C4
Aromatic bonds: C6:C7, C6:C11, C7:C8, C8:C9, C9:C10, C10:C11

SMILES: NC/C=C/Oc1ccccc1